## Computed bonds broken and formed (isolated molecules, 298.15 K, bond dissociation enthalpies in kJ/mol, machine-learned potential, ±2 kJ/mol)

COC1CC(=O)N(OC(C)=O)C1 + OO (hydrogen peroxide) → COO (methyl hydroperoxide) + CC(=O)ON1CC(O)CC1=O: ΔH -22.7 kJ/mol
  broken: O-C in COC1CC(=O)N(OC(C)=O)C1 350.1, O-O in OO (hydrogen peroxide) 209.5
  formed: O-O in COO (methyl hydroperoxide) 184.3, C-O in CC(=O)ON1CC(O)CC1=O 398.0